Geometry (calculated, gas phase, Å, at the energy minimum)

CCc1cccc(S)c1, C8H10S:

19
CCc1cccc(S)c1
H -1.0388 0.9389 -3.4891
H -0.8495 -2.0767 -0.6127
C -0.3722 -1.3573 0.0396
C -0.5438 0.0066 -0.1965
C 0.0708 0.9192 0.6566
S 1.5821 1.7179 2.7570
C -1.3310 0.4873 -1.3843
H 0.3609 1.2931 -2.4710
C 0.8484 0.4855 1.7299
C 0.4010 -1.7927 1.1081
H -0.0252 -0.3741 -2.8825
H 1.6133 -1.2258 2.7869
H 0.5272 -2.8512 1.2882
H 2.1880 0.8733 3.5960
C -0.4587 0.5941 -2.6342
C 1.0149 -0.8789 1.9559
H -0.0605 1.9809 0.4846
H -1.7702 1.4601 -1.1599
H -2.1567 -0.2002 -1.5725

Rotational constants (GHz): 2.475, 0.865, 0.677

COc1ccc(CCN)cc1, C9H13NO:

24
COc1ccc(CCN)cc1
H -0.9180 0.4943 -3.0198
C -1.3607 -1.5112 -2.4043
C -0.8940 1.4268 0.9401
H 2.1938 0.0906 1.4061
H -2.0469 1.2466 -0.8443
H -2.3159 -1.2283 -1.9447
H -1.2957 -3.4339 -1.7109
H 1.5808 1.7934 4.4874
H -1.6262 2.0219 1.4668
H 0.4884 -0.5646 -2.9121
C 1.0161 -0.0824 -0.3760
H 1.7842 0.2352 3.6580
C -0.4470 -0.2897 -2.4239
C 0.3017 1.1096 1.5884
H 2.5014 1.7126 2.9699
H -1.5699 -1.8198 -3.4288
C 1.6488 1.3093 3.5191
C 1.2615 0.3506 0.9292
N -0.6964 -2.6200 -1.7241
C -0.1653 0.2246 -1.0383
H 1.7674 -0.6743 -0.8827
C -1.1173 0.9880 -0.3523
O 0.4336 1.5911 2.8549
H -0.5242 -2.3706 -0.7578

Rotational constants (GHz): 2.776, 0.553, 0.514

CCO[C@H]1CC[C@H]2CCC[C@@H]2C1, C11H20O:

32
CCO[C@H]1CC[C@H]2CCC[C@@H]2C1
H 2.6210 -2.5980 -0.6385
C 0.6264 0.7787 1.3571
H 0.6387 -2.5764 0.4376
C 2.5568 -1.5322 -0.8902
H 4.1851 -1.5670 -2.2881
C -1.2632 0.2234 -0.2023
H -2.7834 2.8306 -0.8330
C -2.7042 0.6810 -0.3994
H -1.4316 0.5757 1.8898
H 1.2233 1.1938 0.5402
C 0.4724 -1.5063 0.2564
H -3.0603 0.5399 -1.4190
H -3.3591 0.1037 0.2579
C -0.8456 0.9826 1.0529
C -1.3428 2.3923 0.7564
H 0.3592 -1.1156 2.3507
H 1.9665 -0.8971 1.6962
H 2.5932 -1.8295 -3.0164
H -1.6092 -1.6716 0.7443
H 0.9185 1.2993 2.2713
H -0.6298 2.8868 0.0926
H -0.6556 0.6063 -1.0298
C -0.9982 -1.2639 -0.0672
O 1.2033 -1.1293 -0.9044
H 3.0713 -0.2105 -2.5000
C 0.9100 -0.7181 1.4932
H -1.2537 -1.8032 -0.9806
H -1.4424 3.0106 1.6479
C 3.1380 -1.2697 -2.2589
H 3.1189 -0.9792 -0.1307
C -2.6920 2.1712 0.0283
H -3.5315 2.3917 0.6857

Rotational constants (GHz): 1.736, 0.531, 0.508

CCO[C@H]1CC[C@@H]2CCC[C@@H]2C1, C11H20O:

32
CCO[C@H]1CC[C@@H]2CCC[C@@H]2C1
C 1.8921 -1.9580 -0.8645
H -4.3061 0.0150 -1.2769
H 2.6787 0.7457 0.6191
H -2.7611 1.5000 0.9000
C 0.2266 0.3645 1.6268
H 1.9030 -2.1033 -1.9454
C 2.5914 -0.3202 0.8339
H -0.7390 1.8641 -1.3424
H -0.7107 2.2430 1.1134
C -0.5803 1.0135 -0.6662
H 3.4932 -0.5059 -1.1449
H 1.8799 -2.9464 -0.4018
C -4.1649 0.3495 -0.2512
H 0.6755 0.7393 2.5495
C 1.1149 -0.7154 1.0159
H 0.8957 2.0618 0.4537
H -5.0218 0.9553 0.0414
C 0.6778 -1.1635 -0.3856
C 0.3946 0.0331 -1.2939
H -4.1229 -0.5261 0.3937
H 3.9261 -1.8158 -0.0725
C 3.1090 -1.1565 -0.3598
H 1.3231 0.5712 -1.5065
H -0.2205 -1.7796 -0.3351
H -2.9254 2.0356 -0.7773
H 3.1596 -0.5028 1.7452
H -0.0035 -0.3148 -2.2483
H 1.0827 -1.5964 1.6638
C -2.8909 1.1506 -0.1298
H -0.7336 -0.0799 1.8977
O -1.8138 0.3228 -0.5159
C -0.0293 1.5196 0.6641

Rotational constants (GHz): 2.021, 0.547, 0.502

CO[C@H]1CCCC[C@]23CCC[C@H]([N+](=O)[O-])[C@@H]2[C@H]13, C13H21NO3:

38
CO[C@H]1CCCC[C@]23CCC[C@H]([N+](=O)[O-])[C@@H]2[C@H]13
C -1.1874 0.4562 -0.3675
C 0.8307 1.3272 1.2313
C -1.4778 -1.8667 0.1562
H 0.5461 3.5124 -0.1062
H -1.7045 1.4084 -2.2653
C 2.4980 -0.5452 1.6870
H 1.4766 -0.3791 -0.7262
H -2.6059 -2.7093 -1.5102
H -1.0595 3.1821 0.5718
H -2.2410 0.3781 -0.1080
H 0.9824 0.1972 3.0449
H -3.0928 -0.4487 -2.0335
H -0.9028 -2.5280 -1.8200
C -0.4756 -0.7313 0.2155
H 1.0686 -2.1653 1.6815
H -1.1051 -2.8139 0.5545
H -0.0572 4.4716 1.2682
C 1.6524 0.5825 2.2712
H 1.4123 1.4537 0.3120
H 3.0906 -0.9844 2.4915
C -1.2274 0.5127 -1.8667
H 2.4563 -2.4026 0.6387
C 1.7326 -1.6579 0.9753
O 0.4555 -0.3986 -3.2308
H 2.3080 1.3116 2.7482
O 0.8257 1.5067 -2.2684
C -0.4667 0.6025 0.9499
H 3.2117 -0.1123 0.9794
O 0.5523 2.6141 1.7626
H -2.3896 -1.6122 0.6996
H -1.1653 0.7464 1.7691
C -0.0380 3.4831 0.8179
H -1.9618 -0.9906 -3.2568
H 0.8300 -1.9763 -0.9580
C -1.7616 -2.0332 -1.3682
N 0.1295 0.5306 -2.5110
C 0.9170 -1.1715 -0.2300
C -2.0563 -0.7503 -2.1995

Rotational constants (GHz): 0.646, 0.426, 0.360

CO[C@H]1CCCC[C@]23CCC[C@@H]([N+](=O)[O-])[C@H]2[C@H]13, C13H21NO3:

38
CO[C@H]1CCCC[C@]23CCC[C@@H]([N+](=O)[O-])[C@H]2[C@H]13
H -0.1199 0.6245 -2.4426
C -2.1475 -0.1374 2.5802
H 0.6424 -2.0583 -2.2680
H 0.3722 -3.6254 0.3352
H 1.5796 0.2250 -2.5635
C 0.6085 0.7908 0.6762
H 1.7727 -1.5828 0.5173
C 1.6320 -1.2716 -0.5207
C 1.1867 2.1917 -1.7855
C -1.3024 -2.3895 -0.1756
H -3.0782 -0.1927 3.1374
H 0.4168 3.9389 -0.7458
C 0.2802 2.8581 -0.7576
C -0.0629 -3.1893 -0.5698
H 1.0864 0.3905 1.5625
H -1.3180 -0.4152 3.2383
C 0.6146 2.2957 0.6084
H -1.7820 -1.9665 -1.0626
C 0.8395 0.7139 -1.9278
H 1.0882 2.6905 -2.7494
H -0.3847 -4.0291 -1.1883
C 1.0330 -2.4324 -1.3169
O -1.4591 3.1478 1.3267
C -1.0393 -1.2714 0.8252
C 0.7779 -0.0227 -0.5901
O 0.0659 2.7715 2.8193
H -0.2923 -1.6088 1.5596
H -2.0038 0.8891 2.2409
H -1.3380 0.5305 -0.3527
N -0.3393 2.7992 1.6662
H 2.2299 2.2993 -1.4753
H 2.6251 -1.0263 -0.9056
C -0.5400 -0.0209 0.1348
O -2.2615 -1.0424 1.5006
H -0.7661 2.6683 -0.9943
H 1.8246 -3.1413 -1.5670
H -2.0237 -3.0649 0.2853
H 1.5826 2.6634 0.9453

Rotational constants (GHz): 0.654, 0.418, 0.293